Calculated heats of reaction (isolated molecules, 298.15 K, machine-learned potential, ±3 kJ/mol)

{"reaction": "CC#CC1NC(=O)C1C + methane (C) ⇌ propyne (C#CC) + CC1NC(=O)C1C", "type": "exchange of groups with methane", "heat_of_reaction_kj_per_mol": 15.2, "gibbs_energy_of_reaction_kj_per_mol": 14.0, "log10_k": -2.5}